# Computed enthalpies of homolysis (isolated molecules, 298.15 K, some bonds left out, ±2 kJ/mol)

## COc1c[nH]c(O)n1

bond	radicals formed	enthalpy of homolysis (kJ/mol)
C-O	COc1c[nH][c]n1 + hydroxyl radical ([OH])	498
C-H	COc1[c][nH]c(O)n1 + hydrogen atom ([H])	473
C-O	methoxy radical (C[O]) + Oc1n[c]c[nH]1	445
C-H	[CH2]Oc1c[nH]c(O)n1 + hydrogen atom ([H])	408
N-H	COC1=C[N]C(O)=N1 + hydrogen atom ([H])	321
O-H	COc1c[nH]c([O])n1 + hydrogen atom ([H])	289
C-O	methyl radical ([CH3]) + [O]c1c[nH]c(O)n1	226

## COC(=O)C(NC(=O)c1ccccc1)C(=O)O

bond	radicals formed	enthalpy of homolysis (kJ/mol)
C-H	COC(=O)C(NC(=O)c1c[c]ccc1)C(=O)O + hydrogen atom ([H])	475
O-H	COC(=O)C(NC(=O)c1ccccc1)C([O])=O + hydrogen atom ([H])	473
C-H	COC(=O)C(NC(=O)c1cc[c]cc1)C(=O)O + hydrogen atom ([H])	473
C-O	COC(=O)C([C]=O)NC(=O)c1ccccc1 + hydroxyl radical ([OH])	468
N-H	COC(=O)C([N]C(=O)c1ccccc1)C(=O)O + hydrogen atom ([H])	468
C-H	COC(=O)C(NC(=O)c1[c]cccc1)C(=O)O + hydrogen atom ([H])	467
C-C	COC(=O)C(N[C]=O)C(=O)O + phenyl radical ([c]1ccccc1)	441
C-O	methoxy radical (C[O]) + O=[C]C(NC(=O)c1ccccc1)C(=O)O	436
C-H	[CH2]OC(=O)C(NC(=O)c1ccccc1)C(=O)O + hydrogen atom ([H])	422
C-N	COC(=O)C([NH])C(=O)O + O=[C]c1ccccc1	420
C-O	methyl radical ([CH3]) + [O]C(=O)C(NC(=O)c1ccccc1)C(=O)O	386
C-H	COC(=O)[C](NC(=O)c1ccccc1)C(=O)O + hydrogen atom ([H])	371
C-N	COC(=O)[CH]C(=O)O + [NH]C(=O)c1ccccc1	370
C-C	CO[C]=O + O=C(O)[CH]NC(=O)c1ccccc1	317
C-C	COC(=O)[CH]NC(=O)c1ccccc1 + O=[C]O	313

## COCC(=NCSC)OC

bond	radicals formed	enthalpy of homolysis (kJ/mol)
C-H	[CH2]OC(COC)=NCSC + hydrogen atom ([H])	421
C-H	[CH2]OCC(=NCSC)OC + hydrogen atom ([H])	407
C-O	COC[C]=NCSC + methoxy radical (C[O])	403
C-H	[CH2]SCN=C(COC)OC + hydrogen atom ([H])	394
C-C	[CH2]OC + CO[C]=NCSC	375
C-H	CO[CH]C(=NCSC)OC + hydrogen atom ([H])	368
C-H	COCC(=N[CH]SC)OC + hydrogen atom ([H])	353
C-O	methyl radical ([CH3]) + COC(C[O])=NCSC	349
C-O	methoxy radical (C[O]) + [CH2]C(=NCSC)OC	322
C-S	COCC(=NC[S])OC + methyl radical ([CH3])	310
C-N	COCC(=[N])OC + [CH2]SC	308
C-O	COCC([O])=NCSC + methyl radical ([CH3])	299
C-S	[CH2]N=C(COC)OC + C[S]	263

## COC(=O)C(N)C(=O)OCN(C)C

bond	radicals formed	enthalpy of homolysis (kJ/mol)
N-H	COC(=O)C([NH])C(=O)OCN(C)C + hydrogen atom ([H])	429
C-H	[CH2]OC(=O)C(N)C(=O)OCN(C)C + hydrogen atom ([H])	419
C-O	COC(=O)C(N)[C]=O + CN(C)C[O]	419
C-O	methoxy radical (C[O]) + CN(C)COC(=O)C(N)[C]=O	417
C-H	COC(=O)C(N)C(=O)O[CH]N(C)C + hydrogen atom ([H])	406
C-H	[CH2]N(C)COC(=O)C(N)C(=O)OC + hydrogen atom ([H])	396
C-O	methyl radical ([CH3]) + CN(C)COC(=O)C(N)C([O])=O	372
C-N	[CH2]OC(=O)C(N)C(=O)OC + C[N]C	357
C-N	C[N]COC(=O)C(N)C(=O)OC + methyl radical ([CH3])	348
C-N	COC(=O)[CH]C(=O)OCN(C)C + amino radical ([NH2])	346
C-H	COC(=O)[C](N)C(=O)OCN(C)C + hydrogen atom ([H])	313
C-C	CO[C]=O + CN(C)COC(=O)[CH]N	305
C-C	COC(=O)[CH]N + CN(C)CO[C]=O	294

## c1ccc(Cc2coc(C3CC3)n2)cc1

bond	radicals formed	enthalpy of homolysis (kJ/mol)
C-C	[c]1nc(Cc2ccccc2)co1 + [CH]1CC1	512
C-H	[c]1oc(C2CC2)nc1Cc1ccccc1 + hydrogen atom ([H])	510
C-H	[c]1ccc(Cc2coc(C3CC3)n2)cc1 + hydrogen atom ([H])	472
C-H	[c]1ccccc1Cc1coc(C2CC2)n1 + hydrogen atom ([H])	472
C-H	[c]1cccc(Cc2coc(C3CC3)n2)c1 + hydrogen atom ([H])	471
C-H	[CH]1CC1c1nc(Cc2ccccc2)co1 + hydrogen atom ([H])	456
C-H	c1ccc(Cc2coc([C]3CC3)n2)cc1 + hydrogen atom ([H])	423
C-C	benzyl radical ([CH2]c1ccccc1) + [c]1coc(C2CC2)n1	414
C-C	phenyl radical ([c]1ccccc1) + [CH2]c1coc(C2CC2)n1	384
C-H	[CH](c1ccccc1)c1coc(C2CC2)n1 + hydrogen atom ([H])	340

## Cc1c[nH]c2cc(C(F)(F)F)ccc12

bond	radicals formed	enthalpy of homolysis (kJ/mol)
C-F	Cc1c[nH]c2cc([C](F)F)ccc12 + fluorine atom ([F])	501
C-H	Cc1[c][nH]c2cc(C(F)(F)F)ccc12 + hydrogen atom ([H])	499
C-H	Cc1c[nH]c2[c]c(C(F)(F)F)ccc12 + hydrogen atom ([H])	481
C-H	Cc1c[nH]c2cc(C(F)(F)F)[c]cc12 + hydrogen atom ([H])	479
C-H	Cc1c[nH]c2cc(C(F)(F)F)c[c]c12 + hydrogen atom ([H])	475
C-C	Cc1c[nH]c2c[c]ccc12 + F[C](F)F	469
C-C	methyl radical ([CH3]) + FC(F)(F)c1ccc2[c]c[nH]c2c1	464
N-H	CC1=C[N]c2cc(C(F)(F)F)ccc21 + hydrogen atom ([H])	383
C-H	[CH2]c1c[nH]c2cc(C(F)(F)F)ccc12 + hydrogen atom ([H])	375